Computed bonds broken and formed (gas phase, 298.15 K, bond dissociation enthalpies in kcal/mol, machine-learned potential, ±0.5 kcal/mol)

CC(CCBr)C(C)(C)C + CCl → CC(C)(C)C + CC(Cl)CCBr: ΔH -7.9 kcal/mol
  broken: C-C in CC(CCBr)C(C)(C)C 82.1, C-Cl in CCl 83.6
  formed: C-C in CC(C)(C)C 87.6, C-Cl in CC(Cl)CCBr 86.0